Reaction energies, computed (gas phase, 298.15 K, ±3 kJ/mol):

reaction: type; heat of reaction (kJ/mol); Gibbs energy of reaction (kJ/mol); log10 K
COc1c[nH]c(C2CC2)n1 + chlorine, ClCl = COc1nc(C2CC2)[nH]c1Cl + hydrogen chloride, Cl: chlorination of the aromatic ring; -109; -109; 19.2
COc1c[nH]c(C2CC2)n1 + chlorine, ClCl = COc1c[nH]c(C2CC2Cl)n1 + hydrogen chloride, Cl: chlorination of a saturated carbon; -121; -121; 21.1
COc1c[nH]c(C2CC2)n1 + chlorine, ClCl = COc1c[nH]c(C2(Cl)CC2)n1 + hydrogen chloride, Cl: chlorination of a saturated carbon; -126; -123; 21.6
COc1c[nH]c(C2CC2)n1 + hydrogen, [H][H] = COc1c[nH]c(C(C)C)n1: opening of the three-membered ring with hydrogen; -156; -124; 21.7
COc1c[nH]c(C2CC2)n1 + nitric acid, O[N+](=O)[O-] = COc1nc(C2CC2)[nH]c1[N+](=O)[O-] + water, O: nitration of the aromatic ring with nitric acid; -132; -126; 22.1
COc1c[nH]c(C2CC2)n1 + hydrogen, [H][H] = CCCc1nc(OC)c[nH]1: opening of the three-membered ring with hydrogen; -151; -120; 21.1
COc1c[nH]c(CN)n1 + nitric acid, O[N+](=O)[O-] = COc1nc(CN)[nH]c1[N+](=O)[O-] + water, O: nitration of the aromatic ring with nitric acid; -126; -120; 21.0
COc1c[nH]c(CN)n1 + chlorine, ClCl = COc1nc(CN)[nH]c1Cl + hydrogen chloride, Cl: chlorination of the aromatic ring; -107; -105; 18.5
COc1c[nH]c(CN)n1 + methane, C = methylamine, CN + COc1c[nH]c(C)n1: exchange of groups with methane; 24; 13; -2.3
COc1c[nH]c(CN)n1 + chlorine, ClCl = COc1c[nH]c(C(N)Cl)n1 + hydrogen chloride, Cl: chlorination of a saturated carbon; -135; -132; 23.1
COc1c[nH]c(CN)n1 + chlorine, ClCl = NCc1nc(OCCl)c[nH]1 + hydrogen chloride, Cl: chlorination of a saturated carbon; -131; -127; 22.3
COc1c[nH]c(CO)n1 + chlorine, ClCl = COc1nc(CO)[nH]c1Cl + hydrogen chloride, Cl: chlorination of the aromatic ring; -106; -105; 18.3
COc1c[nH]c(CO)n1 + chlorine, ClCl = COc1c[nH]c(C(O)Cl)n1 + hydrogen chloride, Cl: chlorination of a saturated carbon; -138; -134; 23.5
COc1c[nH]c(CO)n1 + nitric acid, O[N+](=O)[O-] = COc1nc(CO)[nH]c1[N+](=O)[O-] + water, O: nitration of the aromatic ring with nitric acid; -124; -119; 20.8
COc1c[nH]c(CO)n1 + chlorine, ClCl = OCc1nc(OCCl)c[nH]1 + hydrogen chloride, Cl: chlorination of a saturated carbon; -130; -126; 22.1
COc1c[nH]c(CO)n1 + methane, C = methanol, CO + COc1c[nH]c(C)n1: exchange of groups with methane; 21; 10; -1.8
COc1c[nH]c(CO)n1 = COc1c[nH]c(C=O)n1 + hydrogen, [H][H]: loss of hydrogen from the alcohol; 54; 21; -3.6